Enthalpies of homolysis, calculated (isolated molecules, 298.15 K, from a machine-learned potential, ±0.6 kcal/mol)

COc1cccc(C(=O)NCOC(C)=O)c1

bond	radicals formed	enthalpy of homolysis (kcal/mol)
C-O	methyl radical ([CH3]) + CC(=O)OCNC(=O)c1cccc([O])c1	66.6
C-O	[CH2]NC(=O)c1cccc(OC)c1 + CC([O])=O	85.8
C-C	COc1cccc(C(=O)NCO[C]=O)c1 + methyl radical ([CH3])	95.1
C-H	COc1cccc(C(=O)N[CH]OC(C)=O)c1 + hydrogen atom ([H])	97.7
C-N	COc1cccc(C([NH])=O)c1 + [CH2]OC(C)=O	98.0
C-H	[CH2]Oc1cccc(C(=O)NCOC(C)=O)c1 + hydrogen atom ([H])	98.2
C-N	COc1cccc([C]=O)c1 + CC(=O)OC[NH]	98.6
C-H	[CH2]C(=O)OCNC(=O)c1cccc(OC)c1 + hydrogen atom ([H])	99.4
C-O	COc1cccc(C(=O)NC[O])c1 + acetyl radical (C[C]=O)	101.1
C-C	COc1c[c]ccc1 + CC(=O)OCN[C]=O	102.5
C-O	methoxy radical (C[O]) + CC(=O)OCNC(=O)c1c[c]ccc1	102.7
N-H	COc1cccc(C(=O)[N]COC(C)=O)c1 + hydrogen atom ([H])	110.0
C-H	COc1[c]c(C(=O)NCOC(C)=O)ccc1 + hydrogen atom ([H])	111.7
C-H	COc1cc[c]c(C(=O)NCOC(C)=O)c1 + hydrogen atom ([H])	112.1
C-H	COc1c[c]cc(C(=O)NCOC(C)=O)c1 + hydrogen atom ([H])	112.9
C-H	COc1[c]ccc(C(=O)NCOC(C)=O)c1 + hydrogen atom ([H])	114.9

COc1cccc(C(=O)NCS(C)(=O)=O)c1

bond	radicals formed	enthalpy of homolysis (kcal/mol)
C-S	[CH2]NC(=O)c1cccc(OC)c1 + C[S](=O)=O	65.9
C-O	methyl radical ([CH3]) + CS(=O)(=O)CNC(=O)c1cccc([O])c1	67.3
C-S	COc1cccc(C(=O)NC[S](=O)=O)c1 + methyl radical ([CH3])	72.0
C-H	COc1cccc(C(=O)N[CH]S(C)(=O)=O)c1 + hydrogen atom ([H])	93.6
C-N	COc1cccc([C]=O)c1 + CS(=O)(=O)C[NH]	98.1
C-N	COc1cccc(C([NH])=O)c1 + [CH2]S(C)(=O)=O	98.3
C-H	[CH2]Oc1cccc(C(=O)NCS(C)(=O)=O)c1 + hydrogen atom ([H])	98.7
C-O	methoxy radical (C[O]) + CS(=O)(=O)CNC(=O)c1c[c]ccc1	102.9
C-C	COc1c[c]ccc1 + CS(=O)(=O)CN[C]=O	103.8
C-H	[CH2]S(=O)(=O)CNC(=O)c1cccc(OC)c1 + hydrogen atom ([H])	104.3
N-H	COc1cccc(C(=O)[N]CS(C)(=O)=O)c1 + hydrogen atom ([H])	108.9
C-H	COc1[c]c(C(=O)NCS(C)(=O)=O)ccc1 + hydrogen atom ([H])	111.8
C-H	COc1cc[c]c(C(=O)NCS(C)(=O)=O)c1 + hydrogen atom ([H])	112.1
C-H	COc1c[c]cc(C(=O)NCS(C)(=O)=O)c1 + hydrogen atom ([H])	113.1
C-H	COc1[c]ccc(C(=O)NCS(C)(=O)=O)c1 + hydrogen atom ([H])	113.5

COc1cccc(C(=O)NCc2ccccc2)c1

bond	radicals formed	enthalpy of homolysis (kcal/mol)
C-O	methyl radical ([CH3]) + [O]c1cccc(C(=O)NCc2ccccc2)c1	66.1
C-H	COc1cccc(C(=O)N[CH]c2ccccc2)c1 + hydrogen atom ([H])	81.9
C-N	COc1cccc(C([NH])=O)c1 + benzyl radical ([CH2]c1ccccc1)	82.4
C-C	[CH2]NC(=O)c1cccc(OC)c1 + phenyl radical ([c]1ccccc1)	95.8
C-N	COc1cccc([C]=O)c1 + [NH]Cc1ccccc1	96.9
C-H	[CH2]Oc1cccc(C(=O)NCc2ccccc2)c1 + hydrogen atom ([H])	98.1
C-C	COc1c[c]ccc1 + O=[C]NCc1ccccc1	101.9
C-O	methoxy radical (C[O]) + O=C(NCc1ccccc1)c1c[c]ccc1	102.6
N-H	COc1cccc(C(=O)[N]Cc2ccccc2)c1 + hydrogen atom ([H])	107.1
C-H	COc1[c]c(C(=O)NCc2ccccc2)ccc1 + hydrogen atom ([H])	111.7
C-H	COc1cc[c]c(C(=O)NCc2ccccc2)c1 + hydrogen atom ([H])	111.7
C-H	COc1cccc(C(=O)NCc2[c]cccc2)c1 + hydrogen atom ([H])	112.4
C-H	COc1cccc(C(=O)NCc2c[c]ccc2)c1 + hydrogen atom ([H])	112.5
C-H	COc1cccc(C(=O)NCc2cc[c]cc2)c1 + hydrogen atom ([H])	112.8
C-H	COc1c[c]cc(C(=O)NCc2ccccc2)c1 + hydrogen atom ([H])	112.8
C-H	COc1[c]ccc(C(=O)NCc2ccccc2)c1 + hydrogen atom ([H])	113.5